Computed bond lengths and angles of CP(C)[C@@H](N[C@@H]1CO1)C(=O)O (gas phase, atoms numbered as in the SMILES, hydrogens last)

bond: length (Å)
C1-P2: 1.835
P2-C3: 1.828
P2-C4: 1.875
C4-N5: 1.466
N5-C6: 1.421
C6-C7: 1.453
C7-O8: 1.438
C4-C9: 1.515
C9=O10: 1.202
C9-O11: 1.341
O8-C6: 1.431
C1-H12: 1.089
C1-H13: 1.090
C1-H14: 1.090
C3-H15: 1.089
C3-H16: 1.089
C3-H17: 1.090
C4-H18: 1.093
N5-H19: 1.013
C6-H20: 1.084
C7-H21: 1.084
C7-H22: 1.082
O11-H23: 0.974

angle: value (degrees)
C1-P2-C3: 99.9
C1-P2-C4: 101.8
C3-P2-C4: 99.7
P2-C4-N5: 108.6
P2-C4-C9: 111.2
N5-C4-C9: 110.5
C4-N5-C6: 113.4
N5-C6-C7: 121.1
N5-C6-O8: 118.1
C7-C6-O8: 59.8
C6-C7-O8: 59.3
C7-O8-C6: 60.9
C4-C9-O10: 123.5
C4-C9-O11: 114.3